**Calculated reaction enthalpies from bond strengths (isolated molecules, 298.15 K, bond dissociation enthalpies in kJ/mol, ±3 kJ/mol)**

CN(C)c1ccc(C(N)=O)nc1 + [H][H] (hydrogen) -> NC(=O)c1ccccn1 (2-carbamoylpyridine) + CNC (dimethylamine)
Broken: C-N in CN(C)c1ccc(C(N)=O)nc1 403.6, H-H in [H][H] (hydrogen) 435.4
Formed: C-H in NC(=O)c1ccccn1 (2-carbamoylpyridine) 476.0, N-H in CNC (dimethylamine) 392.6
ΔH = 839.0 - 868.6 = -29.6 kJ/mol

CN(C)c1ccc(Cc2ccccc2)cn1 + BrBr (bromine) -> CN(C)c1ccc(Br)cn1 + BrCc1ccccc1
Broken: C-C in CN(C)c1ccc(Cc2ccccc2)cn1 386.8, Br-Br in BrBr (bromine) 192.5
Formed: C-Br in CN(C)c1ccc(Br)cn1 348.6, C-Br in BrCc1ccccc1 244.8
ΔH = 579.3 - 593.4 = -14.1 kJ/mol

CN(C)c1ccc(Cc2ccccc2)nc1 + [H][H] (hydrogen) -> CN(C)c1cccnc1 (3-dimethylaminopyridine) + Cc1ccccc1 (toluene)
Broken: C-C in CN(C)c1ccc(Cc2ccccc2)nc1 368.3, H-H in [H][H] (hydrogen) 435.4
Formed: C-H in CN(C)c1cccnc1 (3-dimethylaminopyridine) 453.1, C-H in Cc1ccccc1 (toluene) 374.7
ΔH = 803.7 - 827.8 = -24.1 kJ/mol